## Calculated bonds broken and formed (isolated molecules, 298.15 K, bond dissociation enthalpies in kJ/mol, from a machine-learned potential, ±3 kJ/mol)

O=C(O)Cc1cccc(C(F)(F)F)c1 + Cl → O=C(O)C(Cl)c1cccc(C(F)(F)F)c1 + [H][H]
Broken: C-H in O=C(O)Cc1cccc(C(F)(F)F)c1 353.2, Cl-H in Cl 431.1
Formed: C-Cl in O=C(O)C(Cl)c1cccc(C(F)(F)F)c1 266.5, H-H in [H][H] 435.4
ΔH = 784.3 - 701.9 = 82.4 kJ/mol

CCC1CCOCC1 + Br → CCBr + C1CCOCC1
Broken: C-C in CCC1CCOCC1 368.3, Br-H in Br 364.7
Formed: C-Br in CCBr 296.5, C-H in C1CCOCC1 414.4
ΔH = 733.0 - 710.9 = 22.1 kJ/mol

OCCCCCOc1ccccc1 + BrBr → OCCCCBr + BrCOc1ccccc1
Broken: C-C in OCCCCCOc1ccccc1 369.3, Br-Br in BrBr 192.5
Formed: C-Br in OCCCCBr 301.2, C-Br in BrCOc1ccccc1 286.0
ΔH = 561.8 - 587.2 = -25.4 kJ/mol

CCc1ccc2c(S(C)(=O)=O)c[nH]c2c1 + ClCl → CS(=O)(=O)c1c[nH]c2cc(CCl)ccc12 + CCl
Broken: C-C in CCc1ccc2c(S(C)(=O)=O)c[nH]c2c1 322.6, Cl-Cl in ClCl 242.0
Formed: C-Cl in CS(=O)(=O)c1c[nH]c2cc(CCl)ccc12 297.9, C-Cl in CCl 349.7
ΔH = 564.6 - 647.6 = -83.0 kJ/mol